Computed electron affinities of radicals (isolated molecules, 298.15 K, ±0.5 kcal/mol):

radical	anion	electron affinity (kcal/mol)
CC(C)(C)c1csc(C([NH])=O)n1	CC(C)(C)c1csc(C([NH-])=O)n1	75.3